Calculated conformers (isolated molecules, atoms numbered as in the SMILES, hydrogens last, machine-learned potential, ±0.4 kJ/mol)

COCO[C@H]1C[C@H]2CCC[C@@](C)(S(N)(=O)=O)[C@@H]2C[C@@H]1C

| conformer | shape | ΔE (kJ/mol) |
| --- | --- | --- |
| 1 | C1-O2-C3-O4 -67°; O2-C3-O4-C5 -71°; C3-O4-C5-C6 95°; C10-C11-S13-N14 -52°; C11-S13-N14-H39 -127°; O4 on C5 equatorial; C8 on C7 equatorial; C11 on C17 equatorial; C20 on C19 equatorial; C6 on C7 equatorial; C12 on C11 axial; S13 on C11 equatorial; C18 on C17 equatorial | 0.0 |
| 2 | C1-O2-C3-O4 -68°; O2-C3-O4-C5 -71°; C3-O4-C5-C6 96°; C10-C11-S13-N14 66°; C11-S13-N14-H39 118°; O4 on C5 equatorial; C8 on C7 equatorial; C11 on C17 equatorial; C20 on C19 equatorial; C6 on C7 equatorial; C12 on C11 axial; S13 on C11 equatorial; C18 on C17 equatorial | 3.1 |
| 3 | C1-O2-C3-O4 66°; O2-C3-O4-C5 66°; C3-O4-C5-C6 77°; C10-C11-S13-N14 67°; C11-S13-N14-H39 -118°; O4 on C5 equatorial; C8 on C7 equatorial; C11 on C17 equatorial; C20 on C19 equatorial; C6 on C7 equatorial; C12 on C11 axial; S13 on C11 equatorial; C18 on C17 equatorial | 3.2 |
| 4 | C1-O2-C3-O4 68°; O2-C3-O4-C5 -169°; C3-O4-C5-C6 90°; C10-C11-S13-N14 -52°; C11-S13-N14-H39 -125°; O4 on C5 equatorial; C8 on C7 equatorial; C11 on C17 equatorial; C20 on C19 equatorial; C6 on C7 equatorial; C12 on C11 axial; S13 on C11 equatorial; C18 on C17 equatorial | 13.3 |

C=CCCC(=O)[C@H](O)c1ccc(C)cc1

| conformer | shape | ΔE (kJ/mol) |
| --- | --- | --- |
| 1 | C1-C2-C3-C4 7°; C2-C3-C4-C5 74°; C3-C4-C5-O6 23°; C4-C5-C7-O8 -169°; C5-C7-O8-H24 -4°; hydrogen bond O8-H···O6 1.96 Å | 0.0 |
| 2 | C1-C2-C3-C4 -118°; C2-C3-C4-C5 66°; C3-C4-C5-O6 46°; C4-C5-C7-O8 -173°; C5-C7-O8-H24 -2°; hydrogen bond O8-H···O6 1.97 Å | 0.2 |
| 3 | C1-C2-C3-C4 -116°; C2-C3-C4-C5 -68°; C3-C4-C5-O6 -18°; C4-C5-C7-O8 177°; C5-C7-O8-H24 5°; hydrogen bond O8-H···O6 1.97 Å | 1.1 |
| 4 | C1-C2-C3-C4 116°; C2-C3-C4-C5 68°; C3-C4-C5-O6 15°; C4-C5-C7-O8 -172°; C5-C7-O8-H24 -2°; hydrogen bond O8-H···O6 1.96 Å | 1.7 |
| 5 | C1-C2-C3-C4 -119°; C2-C3-C4-C5 -180°; C3-C4-C5-O6 -8°; C4-C5-C7-O8 178°; C5-C7-O8-H24 5°; hydrogen bond O8-H···O6 1.96 Å | 2.3 |

CC(=O)NCSc1c(Br)nc(S(C)(=O)=O)nc1C#Cc1c[nH]cn1

| conformer | shape | ΔE (kJ/mol) |
| --- | --- | --- |
| 1 | C1-C2-N4-C5 175°; C2-N4-C5-S6 -93°; N4-C5-S6-C7 65°; C5-S6-C7-C8 89°; N10-C11-S12-C13 -149°; hydrogen bond N4-H···N24 2.24 Å | 0.0 |
| 2 | C1-C2-N4-C5 172°; C2-N4-C5-S6 -76°; N4-C5-S6-C7 -62°; C5-S6-C7-C8 -80°; N10-C11-S12-C13 -172° | 2.8 |
| 3 | C1-C2-N4-C5 169°; C2-N4-C5-S6 -96°; N4-C5-S6-C7 57°; C5-S6-C7-C8 -97°; N10-C11-S12-C13 162° | 8.5 |
| 4 | C1-C2-N4-C5 -177°; C2-N4-C5-S6 98°; N4-C5-S6-C7 160°; C5-S6-C7-C8 -120°; N10-C11-S12-C13 -176° | 12.2 |
| 5 | C1-C2-N4-C5 -171°; C2-N4-C5-S6 90°; N4-C5-S6-C7 -70°; C5-S6-C7-C8 106°; N10-C11-S12-C13 -15° | 13.3 |

CP(C)[C@H]1CC[C@H]([N+](=O)[O-])C[C@H](C(F)(F)F)C1

| conformer | shape | ΔE (kJ/mol) |
| --- | --- | --- |
| 1 | C1-P2-C4-C5 164°; C6-C7-N8-O9 -60°; C11-C12-C13-F14 178° | 0.0 |
| 2 | C1-P2-C4-C5 175°; C6-C7-N8-O9 -76°; C11-C12-C13-F14 -59° | 0.5 |
| 3 | C1-P2-C4-C5 160°; C6-C7-N8-O9 -59°; C11-C12-C13-F14 179° | 3.0 |
| 4 | C1-P2-C4-C5 59°; C6-C7-N8-O9 106°; C11-C12-C13-F14 62° | 4.6 |
| 5 | C1-P2-C4-C5 -68°; C6-C7-N8-O9 -75°; C11-C12-C13-F14 62° | 4.6 |

CP(C)[C@H]1CC[C@H]([N+](=O)[O-])C[C@@H](C(F)(F)F)C1

| conformer | shape | ΔE (kJ/mol) |
| --- | --- | --- |
| 1 | C1-P2-C4-C5 75°; C6-C7-N8-O9 -114°; C11-C12-C13-F14 -56° | 0.0 |
| 2 | C1-P2-C4-C5 173°; C6-C7-N8-O9 -66°; C11-C12-C13-F14 -179° | 2.7 |
| 3 | C1-P2-C4-C5 163°; C6-C7-N8-O9 127°; C11-C12-C13-F14 -171° | 4.6 |
| 4 | C1-P2-C4-C5 -72°; C6-C7-N8-O9 -78°; C11-C12-C13-F14 -58° | 6.2 |
| 5 | C1-P2-C4-C5 59°; C6-C7-N8-O9 164°; C11-C12-C13-F14 59° | 7.8 |

CP(C)[C@H]1CC[C@@H]([N+](=O)[O-])C[C@@H](C(F)(F)F)C1

| conformer | shape | ΔE (kJ/mol) |
| --- | --- | --- |
| 1 | C1-P2-C4-C5 75°; C6-C7-N8-O9 -116°; C11-C12-C13-F14 63° | 0.0 |
| 2 | C1-P2-C4-C5 71°; C6-C7-N8-O9 -99°; C11-C12-C13-F14 -59° | 1.3 |
| 3 | C1-P2-C4-C5 -175°; C6-C7-N8-O9 68°; C11-C12-C13-F14 -59° | 3.6 |
| 4 | C1-P2-C4-C5 -43°; C6-C7-N8-O9 -120°; C11-C12-C13-F14 -179° | 3.9 |
| 5 | C1-P2-C4-C5 173°; C6-C7-N8-O9 -122°; C11-C12-C13-F14 -53° | 4.0 |